Calculated geometry (isolated molecules, Å, at the energy minimum)

23
C7H9F3O3S
H 2.663 -0.788 -0.741
C -1.656 0.716 -1.817
C -1.303 -1.306 1.685
C -0.231 -0.405 1.143
C 0.729 -0.911 0.145
O -1.843 -1.799 -1.201
H -1.562 -1.235 2.729
H -2.170 0.703 1.249
C 3.312 1.446 0.207
C -1.693 -0.157 0.803
H 0.171 0.330 1.825
F 3.634 2.373 1.085
H -2.054 0.536 -2.813
H -0.574 0.615 -1.809
F 2.854 2.042 -0.896
O -3.771 -0.311 -0.716
H 0.443 -1.748 -0.474
H -1.375 -2.287 1.239
O 2.388 0.643 0.767
S -2.357 -0.526 -0.779
H -1.967 1.692 -1.457
C 1.944 -0.406 -0.034
F 4.417 0.784 -0.140

Structure: CS(=O)(=O)[C@H]1C[C@H]1/C=C\OC(F)(F)F

23
C7H9F3O3S
H -1.599 -0.169 -0.236
H 0.539 0.113 -1.527
O -0.001 2.933 1.937
H 0.910 -1.321 1.168
C 0.675 0.846 1.118
C -1.048 3.658 2.374
C -0.306 1.658 1.486
C -0.833 -0.913 -0.079
H 0.840 -3.513 -3.303
H -1.177 -1.923 0.086
F -1.680 3.069 3.390
C 0.428 -0.747 -0.882
H -0.672 -2.833 -2.638
C 0.436 -0.522 0.611
S 1.261 -2.175 -1.462
F -0.595 4.827 2.775
H 0.421 -1.810 -3.633
C 0.358 -2.620 -2.912
O 1.074 -3.213 -0.488
H 1.699 1.187 1.198
F -1.958 3.856 1.416
H -1.355 1.403 1.463
O 2.582 -1.792 -1.863

Structure: CS(=O)(=O)[C@H]1C[C@@H]1/C=C/OC(F)(F)F

23
C7H9F3O3S
O -1.544 0.620 -0.547
F -3.537 1.571 -0.821
F -1.722 2.634 -1.288
O 3.339 0.659 -0.231
C -2.005 -0.685 -0.446
F -2.403 1.031 -2.557
H 0.414 1.713 1.384
O 2.483 -0.084 1.982
C -1.258 -1.610 0.145
C 1.305 1.903 0.793
H 1.118 -2.840 -0.601
H 1.048 2.254 -0.202
C 1.270 -2.149 0.214
C 0.089 -1.373 0.716
H -1.689 -2.598 0.224
C -2.299 1.449 -1.297
C 1.132 -0.692 -0.127
H 0.130 -1.136 1.772
H 1.955 2.618 1.293
H -2.985 -0.870 -0.857
H 0.890 -0.415 -1.142
H 2.027 -2.414 0.936
S 2.242 0.414 0.657

Structure: CS(=O)(=O)[C@H]1C[C@@H]1/C=C\OC(F)(F)F

19
C4H9NO5
N 2.027 -1.954 -1.442
H 0.884 2.800 0.504
C -0.753 0.896 -0.222
H -1.648 1.516 -0.340
H -1.686 -0.748 -1.212
O -2.020 -0.888 0.778
O 2.701 -1.675 -2.393
H 0.611 2.541 2.241
C -1.146 -0.565 -0.283
H -0.273 -2.532 -0.227
O 2.221 -2.766 -0.573
H -0.722 3.101 1.205
O -0.177 1.109 1.050
H -1.676 -0.438 1.557
H -0.042 1.141 -1.016
H 0.633 -1.306 0.695
C 0.164 2.464 1.254
O 0.848 -1.201 -1.370
C 0.054 -1.496 -0.206

Structure: COC[C@H](O)CO[N+](=O)[O-]

23
C6H11F2N3Si
C -0.858 0.556 -0.673
C 0.298 1.205 -1.349
H -0.216 1.214 2.394
H -2.514 -1.916 0.569
N 1.858 1.487 -2.909
C 1.177 2.190 -0.974
F -1.554 -0.150 -1.640
C 0.422 0.387 2.081
H 0.633 -0.224 2.960
C 0.727 -1.917 0.048
H 0.241 -2.459 -0.764
N 0.767 0.798 -2.547
H 1.020 -2.645 0.805
H 0.372 0.111 -3.165
F -1.710 1.531 -0.218
H 1.367 0.796 1.724
H -1.842 -2.050 2.195
Si -0.412 -0.639 0.773
H 1.637 -1.459 -0.342
H -2.692 -0.581 1.710
N 2.110 2.334 -1.954
H 1.184 2.797 -0.088
C -2.016 -1.364 1.365

Structure: C[Si](C)(C)C(F)(F)c1cnn[nH]1

29
C13H16
H 2.813 -2.562 1.210
H -0.523 2.093 -3.811
H 0.129 1.135 2.260
H -1.806 0.743 -0.098
C 0.106 1.765 -0.418
C -0.506 -3.170 0.932
C -0.854 2.692 0.271
H 0.248 -0.628 -1.777
C -0.632 0.538 1.754
H 1.772 0.204 -2.007
C -0.109 -0.853 1.517
H -1.593 3.201 -0.329
H -2.053 -1.717 1.237
H 0.648 0.056 -3.366
H -0.937 3.270 -2.446
H -1.505 0.506 2.410
C -0.494 2.334 -2.757
C -0.986 -1.900 1.228
C -0.993 1.207 0.449
H -0.478 3.262 1.109
C 1.261 -1.111 1.506
H 1.239 -4.402 0.693
H 1.953 -0.310 1.732
C 0.076 1.505 -1.879
C 0.718 0.213 -2.291
H -1.200 -3.970 0.713
C 0.864 -3.414 0.921
C 1.747 -2.381 1.211
H 1.094 1.695 0.026

Structure: C=C(C)[C@H]1C[C@@H]1Cc1ccccc1